**Geometry of C=C[C@@]1(S(C)(=O)=O)CN[C@@H]2CCC[C@H](Oc3nnnn3C)C[C@]21F, C14H22FN5O3S (calculated, isolated molecules, Å, at the energy minimum)**

Rotational constants (GHz): 0.410, 0.131, 0.117

46
C14H22FN5O3S
H -5.07 -2.74 -2.83
O -2.05 -1.65 -0.68
N -5.02 -2.20 0.94
C -0.18 -1.61 2.56
H 2.81 0.92 2.51
H 0.20 -0.98 -1.38
O 3.68 0.50 -1.94
H 0.27 -2.65 0.70
N -5.30 -2.66 -0.23
N 2.14 1.40 1.92
H 0.00 -2.44 3.23
F 2.10 -0.82 0.01
H 3.64 3.29 -1.75
H -0.65 0.50 -1.05
H -1.03 -1.05 2.96
C 1.73 1.49 -0.41
H 3.04 2.85 0.67
C -4.11 -2.91 -2.37
C 0.44 3.51 0.37
C 1.06 -0.72 2.56
N -4.18 -2.49 -0.99
C 2.78 1.79 0.66
H -3.35 -2.32 -2.86
C -1.14 -1.07 0.29
H -1.35 -2.90 1.34
H 1.02 3.58 1.29
C 1.01 0.49 1.64
H -1.72 -0.37 0.89
C 2.95 2.91 -2.49
H 1.94 -1.31 2.29
H -3.85 -3.97 -2.43
C -3.25 -1.94 -0.21
H 1.22 -0.34 3.57
C -0.13 -0.33 -0.58
H 2.08 3.54 -2.59
H -0.35 4.23 0.22
C -0.57 -2.16 1.19
H 3.46 2.79 -3.45
N -3.74 -1.74 1.00
H 3.68 1.21 0.45
H 0.07 1.03 1.80
H 0.05 2.50 -1.42
S 2.47 1.27 -2.04
O 1.42 0.85 -2.93
C 1.11 0.17 0.14
C 0.66 2.56 -0.53